Electron affinities of radicals, computed (isolated molecules, 298.15 K, from a machine-learned potential, ±2 kJ/mol)

| radical | anion | electron affinity (kJ/mol) |
| --- | --- | --- |
| [O]B(O)CSCc1ccc([N+](=O)[O-])cc1 | O=[N+]([O-])c1ccc(CSCB([O-])O)cc1 | 322 |
| [O]B(O)CSCOc1ccccc1 | [O-]B(O)CSCOc1ccccc1 | 340 |